One bond to hydrogen stretched or pressed: calculated positions (Å) and forces (kcal/mol/Å, ±0.2); atoms in the order of the SMILES, hydrogens last

molecule,bond,relaxed length (Å),length (Å),"force on H, away from its neighbour (kcal/mol/Å)",energy above the relaxed shape (kcal/mol)
C#C[C@H](C=C)O/C=C/[S@](C)=O,C7–H17,1.081,1.189,-65.1,3.9

C#C[C@H](C=C)O/C=C/[S@](C)=O

atom,x (Å),y (Å),z (Å),Fx (kcal/mol/Å),Fy (kcal/mol/Å),Fz (kcal/mol/Å)
C1,1.190,1.563,2.502,-0.5,-0.3,-0.5
C2,0.281,1.108,1.857,-0.4,0.2,-0.2
C3,-0.853,0.581,1.083,0.6,0.3,0.0
C4,-2.139,0.769,1.837,0.0,0.7,0.2
C5,-2.994,-0.207,2.121,-0.7,-0.5,0.4
O6,-0.693,-0.799,0.789,1.4,-2.2,-1.7
C7,0.237,-1.121,-0.135,-1.7,-58.5,-10.2
C8,1.090,-0.304,-0.759,-1.0,-2.9,-0.2
S9,2.233,-1.048,-1.890,0.3,0.0,-0.2
C10,1.653,-0.191,-3.361,-0.1,-0.5,0.3
O11,1.838,-2.467,-2.047,0.4,-0.5,-0.6
H12,1.996,1.952,3.073,0.5,0.2,0.4
H13,-0.910,1.131,0.136,0.0,0.0,0.1
H14,-2.329,1.789,2.146,0.0,0.0,-0.1
H15,-3.902,0.006,2.667,0.4,-0.1,-0.3
H16,-2.803,-1.226,1.824,0.0,-0.1,-0.1
H17,0.240,-2.285,-0.379,0.7,63.9,12.4
H18,1.219,0.749,-0.560,0.0,0.0,0.2
H19,2.270,-0.529,-4.189,0.1,0.0,-0.2
H20,0.611,-0.462,-3.518,0.0,0.1,0.0
H21,1.766,0.883,-3.221,0.0,0.2,0.1